Reaction enthalpies from bond strengths (calculated, isolated molecules, 298.15 K, bond dissociation enthalpies in kJ/mol, ±3 kJ/mol):

CC(C)COc1cccc(S(C)(=O)=O)c1 + ClCl (chlorine) → Cl (hydrogen chloride) + CC(C)COc1cccc(S(=O)(=O)CCl)c1
Broken: H-C in CC(C)COc1cccc(S(C)(=O)=O)c1 436, Cl-Cl in ClCl (chlorine) 242
Formed: H-Cl in Cl (hydrogen chloride) 431, C-Cl in CC(C)COc1cccc(S(=O)(=O)CCl)c1 345
ΔH = 678 - 776 = -98 kJ/mol